**Vibrations, calculated (isolated molecules, harmonic)**

CC(=O)N[C@@H]1CCC[C@H](OC(C)=O)N1, C9H16N2O3

Vibrational wavenumbers, cm⁻¹: 31, 41, 44, 61, 73, 98, 110, 114, 204, 217, 266, 300, 309, 332, 405, 444, 469, 484, 522, 551, 560, 612, 630, 657, 695, 843, 870, 886, 922, 947, 958, 981, 1002, 1009, 1030, 1060, 1072, 1074, 1082, 1130, 1160, 1167, 1180, 1220, 1245, 1262, 1288, 1297, 1348, 1357, 1363, 1378, 1387, 1400, 1409, 1419, 1440, 1480, 1481, 1483, 1488, 1493, 1494, 1505, 1513, 1543, 1744, 1791, 2998, 3006, 3032, 3041, 3054, 3058, 3067, 3095, 3108, 3111, 3143, 3143, 3149, 3182, 3500, 3638
Zero-point energy: 6.990 eV
Entropy at 298.15 K (vibrations below 60 cm^-1 counted as 60): 519.3 J/(mol K)
Rotational constants (GHz): 1.158, 0.356, 0.294

C[SiH3], CH6Si

Vibrational wavenumbers, cm⁻¹: 200, 520, 520, 714, 891, 891, 959, 973, 973, 1296, 1470, 1471, 2250, 2250, 2251, 3043, 3129, 3130
Zero-point energy: 1.669 eV
Entropy at 298.15 K (vibrations below 60 cm^-1 counted as 60): 254.9 J/(mol K)
Rotational constants (GHz): 56.717, 11.047, 11.046